**Calculated effects of one substituent (gas phase, 298.15 K, machine-learned potential, ±0.5 kcal/mol)**

Addition of methanol to the carbonyl group with CO

{"substituent": "methoxy", "molecule": "COCC(CC=O)OC", "product": "COCC(CC(O)OC)OC", "reaction_enthalpy_kcal_per_mol": -13.2}
{"substituent": "4-methylphenyl", "molecule": "COC(CC=O)Cc1ccc(C)cc1", "product": "COC(O)CC(Cc1ccc(C)cc1)OC", "reaction_enthalpy_kcal_per_mol": -11.7}
{"substituent": "H", "molecule": "COC(C)CC=O", "product": "COC(C)CC(O)OC", "reaction_enthalpy_kcal_per_mol": -14.7}
{"substituent": "2-hydroxyethyl", "molecule": "COC(CC=O)CCCO", "product": "COC(O)CC(CCCO)OC", "reaction_enthalpy_kcal_per_mol": -11.5}
{"substituent": "methoxycarbonyl", "molecule": "COC(=O)CC(CC=O)OC", "product": "COC(=O)CC(CC(O)OC)OC", "reaction_enthalpy_kcal_per_mol": -12.3}
{"substituent": "acetoxy", "molecule": "COC(CC=O)COC(C)=O", "product": "COC(O)CC(COC(C)=O)OC", "reaction_enthalpy_kcal_per_mol": -12.5}
{"substituent": "dimethylphosphino", "molecule": "COC(CC=O)CP(C)C", "product": "COC(O)CC(CP(C)C)OC", "reaction_enthalpy_kcal_per_mol": -13.9}
{"substituent": "hydroxymethyl", "molecule": "COC(CC=O)CCO", "product": "COC(O)CC(CCO)OC", "reaction_enthalpy_kcal_per_mol": -13.1}

Bond dissociation enthalpy

{"substituent": "nitro", "molecule": "CC(=O)CC(O)C[N+](=O)[O-]", "product": "CC(=O)C[CH]C[N+](=O)[O-] + [OH]", "bond_dissociation_enthalpy_kcal_per_mol": 96.5}
{"substituent": "carboxy", "molecule": "CC(=O)CC(O)CC(=O)O", "product": "CC(=O)C[CH]CC(=O)O + [OH]", "bond_dissociation_enthalpy_kcal_per_mol": 98.2}
{"substituent": "hydroxy", "molecule": "CC(=O)CC(O)CO", "product": "CC(=O)C[CH]CO + [OH]", "bond_dissociation_enthalpy_kcal_per_mol": 98.3}
{"substituent": "acetoxy", "molecule": "CC(=O)CC(O)COC(C)=O", "product": "CC(=O)C[CH]COC(C)=O + [OH]", "bond_dissociation_enthalpy_kcal_per_mol": 97.8}
{"substituent": "hydroxymethyl", "molecule": "CC(=O)CC(O)CCO", "product": "CC(=O)C[CH]CCO + [OH]", "bond_dissociation_enthalpy_kcal_per_mol": 97.3}
{"substituent": "trifluoromethyl", "molecule": "CC(=O)CC(O)CC(F)(F)F", "product": "CC(=O)C[CH]CC(F)(F)F + [OH]", "bond_dissociation_enthalpy_kcal_per_mol": 97.2}
{"substituent": "phenyl", "molecule": "CC(=O)CC(O)Cc1ccccc1", "product": "CC(=O)C[CH]Cc1ccccc1 + [OH]", "bond_dissociation_enthalpy_kcal_per_mol": 97.8}
{"substituent": "formyl", "molecule": "CC(=O)CC(O)CC=O", "product": "CC(=O)C[CH]CC=O + [OH]", "bond_dissociation_enthalpy_kcal_per_mol": 97.7}
{"substituent": "methyl", "molecule": "CCC(O)CC(C)=O", "product": "CC[CH]CC(C)=O + [OH]", "bond_dissociation_enthalpy_kcal_per_mol": 98.6}
{"substituent": "methoxycarbonyl", "molecule": "COC(=O)CC(O)CC(C)=O", "product": "COC(=O)C[CH]CC(C)=O + [OH]", "bond_dissociation_enthalpy_kcal_per_mol": 97.9}
{"substituent": "methylsulfonyl", "molecule": "CC(=O)CC(O)CS(C)(=O)=O", "product": "CC(=O)C[CH]CS(C)(=O)=O + [OH]", "bond_dissociation_enthalpy_kcal_per_mol": 94.3}
{"substituent": "vinyl", "molecule": "C=CCC(O)CC(C)=O", "product": "C=CC[CH]CC(C)=O + [OH]", "bond_dissociation_enthalpy_kcal_per_mol": 98.5}
{"substituent": "H", "molecule": "CC(=O)CC(C)O", "product": "C[CH]CC(C)=O + [OH]", "bond_dissociation_enthalpy_kcal_per_mol": 98.0}
{"substituent": "acetyl", "molecule": "CC(=O)CC(O)CC(C)=O", "product": "CC(=O)C[CH]CC(C)=O + [OH]", "bond_dissociation_enthalpy_kcal_per_mol": 97.3}
{"substituent": "ethynyl", "molecule": "C#CCC(O)CC(C)=O", "product": "C#CC[CH]CC(C)=O + [OH]", "bond_dissociation_enthalpy_kcal_per_mol": 99.0}
{"substituent": "bromo", "molecule": "CC(=O)CC(O)CBr", "product": "CC(=O)C[CH]CBr + [OH]", "bond_dissociation_enthalpy_kcal_per_mol": 95.1}
{"substituent": "isopropyl", "molecule": "CC(=O)CC(O)CC(C)C", "product": "CC(=O)C[CH]CC(C)C + [OH]", "bond_dissociation_enthalpy_kcal_per_mol": 97.9}
{"substituent": "benzyl", "molecule": "CC(=O)CC(O)CCc1ccccc1", "product": "CC(=O)C[CH]CCc1ccccc1 + [OH]", "bond_dissociation_enthalpy_kcal_per_mol": 97.0}
{"substituent": "aminomethyl", "molecule": "CC(=O)CC(O)CCN", "product": "CC(=O)C[CH]CCN + [OH]", "bond_dissociation_enthalpy_kcal_per_mol": 98.0}
{"substituent": "fluoro", "molecule": "CC(=O)CC(O)CF", "product": "CC(=O)C[CH]CF + [OH]", "bond_dissociation_enthalpy_kcal_per_mol": 97.5}

{"substituent": "isopropyl", "molecule": "CC(C)c1ncccc1CN", "product": "CC(C)c1n[c]ccc1CN + [H]", "bond_dissociation_enthalpy_kcal_per_mol": 106.7}
{"substituent": "mercapto", "molecule": "NCc1cccnc1S", "product": "NCc1cc[c]nc1S + [H]", "bond_dissociation_enthalpy_kcal_per_mol": 108.2}
{"substituent": "benzyl", "molecule": "NCc1cccnc1Cc1ccccc1", "product": "NCc1cc[c]nc1Cc1ccccc1 + [H]", "bond_dissociation_enthalpy_kcal_per_mol": 107.3}
{"substituent": "phenyl", "molecule": "NCc1cccnc1-c1ccccc1", "product": "NCc1cc[c]nc1-c1ccccc1 + [H]", "bond_dissociation_enthalpy_kcal_per_mol": 106.8}
{"substituent": "H", "molecule": "3-aminomethylpyridine, NCc1cccnc1", "product": "NCc1cc[c]nc1 + [H]", "bond_dissociation_enthalpy_kcal_per_mol": 107.3}
{"substituent": "cyclopropyl", "molecule": "NCc1cccnc1C1CC1", "product": "NCc1cc[c]nc1C1CC1 + [H]", "bond_dissociation_enthalpy_kcal_per_mol": 107.1}
{"substituent": "methoxy", "molecule": "COc1ncccc1CN", "product": "COc1n[c]ccc1CN + [H]", "bond_dissociation_enthalpy_kcal_per_mol": 108.4}
{"substituent": "methylthio", "molecule": "CSc1ncccc1CN", "product": "CSc1n[c]ccc1CN + [H]", "bond_dissociation_enthalpy_kcal_per_mol": 107.9}
{"substituent": "acetoxy", "molecule": "CC(=O)Oc1ncccc1CN", "product": "CC(=O)Oc1n[c]ccc1CN + [H]", "bond_dissociation_enthalpy_kcal_per_mol": 108.5}
{"substituent": "aminomethyl", "molecule": "NCc1cccnc1CN", "product": "NCc1cc[c]nc1CN + [H]", "bond_dissociation_enthalpy_kcal_per_mol": 107.5}
{"substituent": "amino", "molecule": "NCc1cccnc1N", "product": "NCc1cc[c]nc1N + [H]", "bond_dissociation_enthalpy_kcal_per_mol": 107.4}
{"substituent": "dimethylamino", "molecule": "CN(C)c1ncccc1CN", "product": "CN(C)c1n[c]ccc1CN + [H]", "bond_dissociation_enthalpy_kcal_per_mol": 107.1}
{"substituent": "hydroxy", "molecule": "NCc1cccnc1O", "product": "NCc1cc[c]nc1O + [H]", "bond_dissociation_enthalpy_kcal_per_mol": 107.7}
{"substituent": "chloro", "molecule": "NCc1cccnc1Cl", "product": "NCc1cc[c]nc1Cl + [H]", "bond_dissociation_enthalpy_kcal_per_mol": 108.6}
{"substituent": "ethynyl", "molecule": "C#Cc1ncccc1CN", "product": "C#Cc1n[c]ccc1CN + [H]", "bond_dissociation_enthalpy_kcal_per_mol": 107.6}
{"substituent": "methyl", "molecule": "Cc1ncccc1CN", "product": "Cc1n[c]ccc1CN + [H]", "bond_dissociation_enthalpy_kcal_per_mol": 107.4}
{"substituent": "vinyl", "molecule": "C=Cc1ncccc1CN", "product": "C=Cc1n[c]ccc1CN + [H]", "bond_dissociation_enthalpy_kcal_per_mol": 106.8}
{"substituent": "hydroxymethyl", "molecule": "NCc1cccnc1CO", "product": "NCc1cc[c]nc1CO + [H]", "bond_dissociation_enthalpy_kcal_per_mol": 107.8}
{"substituent": "carboxy", "molecule": "NCc1cccnc1C(=O)O", "product": "NCc1cc[c]nc1C(=O)O + [H]", "bond_dissociation_enthalpy_kcal_per_mol": 109.3}
{"substituent": "trifluoromethyl", "molecule": "NCc1cccnc1C(F)(F)F", "product": "NCc1cc[c]nc1C(F)(F)F + [H]", "bond_dissociation_enthalpy_kcal_per_mol": 108.2}